Electron affinities of radicals, calculated (isolated molecules, 298.15 K, ±0.02 eV)

radical	anion	electron affinity (eV)
CCC1=CC=C([N+](=O)[O-])[N]1	CCc1ccc([N+](=O)[O-])[n-]1	3.189